**Proton affinities of O=C(O)C1CC(=O)N(F)C1, calculated (isolated molecules, 298.15 K, ±0.5 kcal/mol)**

ion formed: atom | proton affinity (kcal/mol)
O=C(O)C1CC(=[OH+])N(F)C1: O | 202.0
O=C1CC(C(O)=[OH+])CN1F: O | 188.2